Enthalpies of isomers (computed, isolated molecules, 298.15 K, from a machine-learned potential, ±2 kJ/mol):

C10H9F3N2O2

{"isomer": "CC(=O)C1(Oc2ncncc2C(F)(F)F)CC1", "enthalpy_above_the_lowest_of_these_kj_per_mol": 252}
{"isomer": "N/C=N\\OC(=O)Cc1ccc(C(F)(F)F)cc1", "enthalpy_above_the_lowest_of_these_kj_per_mol": 240}
{"isomer": "NC(=O)[C@H](NC(=O)c1ccccc1)C(F)(F)F", "enthalpy_above_the_lowest_of_these_kj_per_mol": 37}
{"isomer": "NC(=O)CC(=O)Nc1cccc(C(F)(F)F)c1", "enthalpy_above_the_lowest_of_these_kj_per_mol": 23}
{"isomer": "NC(=O)Cc1ccc(C(F)(F)F)cc1C(N)=O", "enthalpy_above_the_lowest_of_these_kj_per_mol": 0}

C5H9FO3

{"isomer": "O=CCOCOCCF", "enthalpy_above_the_lowest_of_these_kj_per_mol": 161}
{"isomer": "CC(=O)COCOCF", "enthalpy_above_the_lowest_of_these_kj_per_mol": 103}
{"isomer": "CC(=O)OCOCCF", "enthalpy_above_the_lowest_of_these_kj_per_mol": 51}
{"isomer": "CCCOC(=O)[C@H](O)F", "enthalpy_above_the_lowest_of_these_kj_per_mol": 0}